Isomers, calculated (gas phase, 298.15 K, machine-learned potential, ±0.18 kcal/mol)

C6H8O3:

isomer: ΔH relative to the lowest isomer listed (kcal/mol)
C=CO[C@@H](C=O)/C=C\O: 0.0
C=CO[C@@H](C=O)/C=C/O: 3.0

C5H5NS:

N#C/C=C\C=C\S: 0.0
N#C/C=C/C=C/S: 0.6
N#C/C=C\C=C/S: 0.7
N#C/C=C/C=C\S: 1.2